Conformers of CC(C)c1ncon1 (calculated, gas phase, atoms numbered as in the SMILES, hydrogens last, machine-learned potential, ±0.004 eV)

| conformer | shape | energy above the lowest (eV) |
| --- | --- | --- |
| 1 | C1-C2-C4-N5 -62° | 0.000 |
| 2 | C1-C2-C4-N5 118° | 0.065 |

16
CC(C)c1ncon1 conformer 1, 0.000 eV
C -0.9086 1.3903 -0.7131
C 0.2652 0.8183 0.0782
C -0.0018 0.8779 1.5804
C 0.5216 -0.5905 -0.3382
N -0.4135 -1.5992 -0.1902
C 0.2218 -2.6134 -0.6708
O 1.4512 -2.3489 -1.1029
N 1.6455 -0.9754 -0.8732
H -0.7131 1.3637 -1.7838
H -1.0869 2.4242 -0.4211
H -1.8121 0.8151 -0.5146
H 1.1697 1.3820 -0.1534
H 0.8415 0.4866 2.1474
H -0.1746 1.9081 1.8876
H -0.8849 0.2907 1.8289
H -0.1208 -3.6297 -0.7610

16
CC(C)c1ncon1 conformer 2, 0.065 eV
C 0.5682 0.3169 -1.7261
C -0.1247 -0.4701 -0.6160
C 0.6949 -1.6960 -0.2193
C -0.3792 0.4030 0.5723
N -1.6461 0.6917 1.0450
C -1.3806 1.4556 2.0511
O -0.0855 1.6752 2.2560
N 0.5839 0.9600 1.2528
H 0.7067 -0.3165 -2.6013
H 1.5456 0.6604 -1.3899
H -0.0164 1.1868 -2.0210
H -1.1069 -0.7908 -0.9626
H 1.6741 -1.3905 0.1473
H 0.8361 -2.3458 -1.0817
H 0.2004 -2.2672 0.5646
H -2.0707 1.9273 2.7287